Computed conformers (isolated molecules, atoms numbered as in the SMILES, hydrogens last, ±0.1 kcal/mol)

O=C(Nc1ccc2ccccc2c1)[C@H]1C[C@H]2CC[C@H](F)[C@@H]2C1:

{"conformer": "1", "shape": "O1-C2-N3-C4 -2°; C2-N3-C4-C5 -179°; O1-C2-C14-C15 -43°", "energy_above_the_lowest_kcal_per_mol": 0.00}
{"conformer": "2", "shape": "O1-C2-N3-C4 3°; C2-N3-C4-C5 180°; O1-C2-C14-C15 -83°", "energy_above_the_lowest_kcal_per_mol": 0.05}
{"conformer": "3", "shape": "O1-C2-N3-C4 -4°; C2-N3-C4-C5 -174°; O1-C2-C14-C15 -36°", "energy_above_the_lowest_kcal_per_mol": 0.05}
{"conformer": "4", "shape": "O1-C2-N3-C4 3°; C2-N3-C4-C5 175°; O1-C2-C14-C15 -87°", "energy_above_the_lowest_kcal_per_mol": 0.08}
{"conformer": "5", "shape": "O1-C2-N3-C4 2°; C2-N3-C4-C5 -3°; O1-C2-C14-C15 -87°", "energy_above_the_lowest_kcal_per_mol": 0.71}

O=C(Nc1ccc2ccccc2c1)[C@H]1C[C@@H]2CC[C@H](F)[C@H]2C1:

{"conformer": "1", "shape": "O1-C2-N3-C4 4°; C2-N3-C4-C5 174°; O1-C2-C14-C15 -79°", "energy_above_the_lowest_kcal_per_mol": 0.00}
{"conformer": "2", "shape": "O1-C2-N3-C4 -1°; C2-N3-C4-C5 -179°; O1-C2-C14-C15 -29°", "energy_above_the_lowest_kcal_per_mol": 0.03}
{"conformer": "3", "shape": "O1-C2-N3-C4 -3°; C2-N3-C4-C5 -176°; O1-C2-C14-C15 -36°", "energy_above_the_lowest_kcal_per_mol": 0.04}
{"conformer": "4", "shape": "O1-C2-N3-C4 -2°; C2-N3-C4-C5 -3°; O1-C2-C14-C15 -33°", "energy_above_the_lowest_kcal_per_mol": 0.66}

C/C=C/[C@H]1CCC[C@@H](N(C)c2cc(SC)ccc2NC(C)=O)C1:

{"conformer": "1", "shape": "C2-C3-C4-C5 -1°; C7-C8-N9-C10 85°; C8-N9-C11-C12 -35°; C12-C13-S14-C15 -180°; C17-C18-N19-C20 -11°; C3 on C4 equatorial; N9 on C8 equatorial", "energy_above_the_lowest_kcal_per_mol": 0.00}
{"conformer": "2", "shape": "C2-C3-C4-C5 124°; C7-C8-N9-C10 -69°; C8-N9-C11-C12 -85°; C12-C13-S14-C15 -106°; C17-C18-N19-C20 49°; C3 on C4 equatorial; N9 on C8 equatorial", "energy_above_the_lowest_kcal_per_mol": 2.10}
{"conformer": "3", "shape": "C2-C3-C4-C5 117°; C7-C8-N9-C10 61°; C8-N9-C11-C12 -99°; C12-C13-S14-C15 4°; C17-C18-N19-C20 13°", "energy_above_the_lowest_kcal_per_mol": 4.05}
{"conformer": "4", "shape": "C2-C3-C4-C5 -116°; C7-C8-N9-C10 -69°; C8-N9-C11-C12 -83°; C12-C13-S14-C15 179°; C17-C18-N19-C20 16°", "energy_above_the_lowest_kcal_per_mol": 4.18}
{"conformer": "5", "shape": "C2-C3-C4-C5 117°; C7-C8-N9-C10 64°; C8-N9-C11-C12 -100°; C12-C13-S14-C15 -108°; C17-C18-N19-C20 10°", "energy_above_the_lowest_kcal_per_mol": 4.32}

CN(C)[C@H]1Oc2nnncc2S1:

{"conformer": "1", "shape": "C1-N2-C4-O5 73°", "energy_above_the_lowest_kcal_per_mol": 0.00}
{"conformer": "2", "shape": "C1-N2-C4-O5 56°", "energy_above_the_lowest_kcal_per_mol": 3.70}